Tautomers (calculated, gas phase, 298.15 K, ±0.5 kcal/mol):

tautomer A	tautomer B	ΔH (A to B) (kcal/mol)	ΔG (A to B) (kcal/mol)	B at equilibrium (%)
C=C(C)C=C(O)COC(F)(F)F	C=C(C)CC(=O)COC(F)(F)F	-6.0	-6.3	>99
CC(C)=CC(=O)COC(F)(F)F	C=C(C)CC(=O)COC(F)(F)F	3.0	3.8	<1
CC(C)=CC(O)=COC(F)(F)F	C=C(C)CC(=O)COC(F)(F)F	-5.4	-5.0	>99
C=C(C)CC(O)=COC(F)(F)F	C=C(C)CC(=O)COC(F)(F)F	-7.8	-7.8	>99